# Computed conformers (isolated molecules, atoms numbered as in the SMILES, hydrogens last, machine-learned potential, ±0.4 kJ/mol)

## NC[C@H]1CCO[C@@H]2CCCOC[C@@]2(COc2ccccc2)C1

conformer: shape | energy above the lowest (kJ/mol)
1: H23-N1-C2-C3 -53°; N1-C2-C3-C4 174°; C12-C13-C14-O15 55°; C13-C14-O15-C16 176°; C14-O15-C16-C17 -176° | 0.0
2: H23-N1-C2-C3 169°; N1-C2-C3-C4 171°; C12-C13-C14-O15 -60°; C13-C14-O15-C16 -178°; C14-O15-C16-C17 -2° | 3.3
3: H23-N1-C2-C3 73°; N1-C2-C3-C4 -62°; C12-C13-C14-O15 -60°; C13-C14-O15-C16 -180°; C14-O15-C16-C17 -178° | 6.9
4: H23-N1-C2-C3 169°; N1-C2-C3-C4 172°; C12-C13-C14-O15 -56°; C13-C14-O15-C16 -137°; C14-O15-C16-C17 44° | 8.2
5: H23-N1-C2-C3 -61°; N1-C2-C3-C4 56°; C12-C13-C14-O15 70°; C13-C14-O15-C16 179°; C14-O15-C16-C17 -179° | 8.8

## CC(=O)NC=C=CCC=O

1: C1-C2-N4-C5 -178°; C2-N4-C5-C6 -180°; C6-C7-C8-C9 -123°; C7-C8-C9-O10 0° | 0.0
2: C1-C2-N4-C5 -178°; C2-N4-C5-C6 176°; C6-C7-C8-C9 118°; C7-C8-C9-O10 -2° | 0.4
3: C1-C2-N4-C5 180°; C2-N4-C5-C6 180°; C6-C7-C8-C9 -108°; C7-C8-C9-O10 -119° | 2.2
4: C1-C2-N4-C5 -1°; C2-N4-C5-C6 -179°; C6-C7-C8-C9 131°; C7-C8-C9-O10 3° | 9.6

## C=C(Oc1nccc(O)c1Cl)C(=O)O

1: C1-C2-O3-C4 126°; C2-O3-C4-N5 -17°; C7-C8-O9-H19 180°; C1-C2-C12-O13 164°; C2-C12-O14-H20 178° | 0.0
2: C1-C2-O3-C4 123°; C2-O3-C4-N5 -11°; C7-C8-O9-H19 180°; C1-C2-C12-O13 -14°; C2-C12-O14-H20 -180° | 1.8
3: C1-C2-O3-C4 -103°; C2-O3-C4-N5 -28°; C7-C8-O9-H19 180°; C1-C2-C12-O13 -33°; C2-C12-O14-H20 -14°; hydrogen bond O14-H···N5 1.76 Å | 12.3
4: C1-C2-O3-C4 126°; C2-O3-C4-N5 -16°; C7-C8-O9-H19 1°; C1-C2-C12-O13 165°; C2-C12-O14-H20 178° | 15.7

## O=C(Nc1cccnc1)N[C@H]1NCCO1

1: O1-C2-N3-C4 1°; C2-N3-C4-C5 -4°; O1-C2-N10-C11 150°; C2-N10-C11-N12 69°; hydrogen bond N3-H···N12 2.00 Å | 0.0
2: O1-C2-N3-C4 -1°; C2-N3-C4-C5 12°; O1-C2-N10-C11 -152°; C2-N10-C11-N12 175°; hydrogen bond N3-H···O15 1.97 Å | 0.3
3: O1-C2-N3-C4 -1°; C2-N3-C4-C5 -167°; O1-C2-N10-C11 -152°; C2-N10-C11-N12 175°; hydrogen bond N3-H···O15 1.97 Å | 6.1
4: O1-C2-N3-C4 -1°; C2-N3-C4-C5 10°; O1-C2-N10-C11 -148°; C2-N10-C11-N12 175°; hydrogen bond N3-H···O15 1.93 Å | 12.7
5: O1-C2-N3-C4 4°; C2-N3-C4-C5 -173°; O1-C2-N10-C11 -147°; C2-N10-C11-N12 -66°; hydrogen bond N3-H···N12 1.99 Å | 12.8

## OCc1cccc(/C=C/CS)c1

1: H13-O1-C2-C3 -57°; O1-C2-C3-C4 136°; C6-C7-C8-C9 3°; C8-C9-C10-S11 116°; C9-C10-S11-H23 -57° | 0.0
2: H13-O1-C2-C3 -56°; O1-C2-C3-C4 -50°; C6-C7-C8-C9 -173°; C8-C9-C10-S11 117°; C9-C10-S11-H23 -57° | 0.0
3: H13-O1-C2-C3 -55°; O1-C2-C3-C4 132°; C6-C7-C8-C9 -6°; C8-C9-C10-S11 -118°; C9-C10-S11-H23 57° | 0.0
4: H13-O1-C2-C3 -56°; O1-C2-C3-C4 -47°; C6-C7-C8-C9 -179°; C8-C9-C10-S11 -118°; C9-C10-S11-H23 57° | 0.1
5: H13-O1-C2-C3 175°; O1-C2-C3-C4 -20°; C6-C7-C8-C9 -9°; C8-C9-C10-S11 -116°; C9-C10-S11-H23 57° | 4.2

## O=C/C=C/OO

1: O1-C2-C3-C4 -180°; C3-C4-O5-O6 2°; C4-O5-O6-H10 -142° | 0.0
2: O1-C2-C3-C4 -1°; C3-C4-O5-O6 0°; C4-O5-O6-H10 -173° | 4.4
3: O1-C2-C3-C4 180°; C3-C4-O5-O6 -176°; C4-O5-O6-H10 -127° | 5.6
4: O1-C2-C3-C4 -1°; C3-C4-O5-O6 175°; C4-O5-O6-H10 124° | 11.7